# Computed electron affinities of radicals (gas phase, 298.15 K, ±2 kJ/mol)

radical	anion	electron affinity (kJ/mol)
CC([CH]C(N)=O)C1CC1	CC([CH-]C(N)=O)C1CC1	152
CC(CC([NH])=O)C1CC1	CC(CC([NH-])=O)C1CC1	275